## Conformers, computed (isolated molecules, atoms numbered as in the SMILES, hydrogens last, machine-learned potential, ±0.4 kJ/mol)

### O=Cn1ccnn1

| conformer | shape | energy above the lowest (kJ/mol) |
| --- | --- | --- |
| 1 | O1-C2-N3-C4 0° | 0.00 |
| 2 | O1-C2-N3-C4 180° | 21.89 |

### O=Cn1cnc(C(=O)Nc2ncc3nnncc3n2)c1

| conformer | shape | energy above the lowest (kJ/mol) |
| --- | --- | --- |
| 1 | O1-C2-N3-C4 0°; N5-C6-C7-O8 180°; C6-C7-N9-C10 -180°; C7-N9-C10-N11 180°; hydrogen bond N9-H···N5 2.22 Å | 0.00 |
| 2 | O1-C2-N3-C4 0°; N5-C6-C7-O8 180°; C6-C7-N9-C10 -180°; C7-N9-C10-N11 0°; hydrogen bond N9-H···N5 2.21 Å | 4.99 |
| 3 | O1-C2-N3-C4 -179°; N5-C6-C7-O8 -147°; C6-C7-N9-C10 35°; C7-N9-C10-N11 -172° | 17.98 |
| 4 | O1-C2-N3-C4 0°; N5-C6-C7-O8 149°; C6-C7-N9-C10 -34°; C7-N9-C10-N11 170° | 18.27 |
| 5 | O1-C2-N3-C4 0°; N5-C6-C7-O8 150°; C6-C7-N9-C10 -32°; C7-N9-C10-N11 -17° | 19.89 |

### O=Cn1cnc(OC(=O)c2cscc2Br)c1CBr

| conformer | shape | energy above the lowest (kJ/mol) |
| --- | --- | --- |
| 1 | O1-C2-N3-C4 1°; N5-C6-O7-C8 -118°; C6-O7-C8-O9 -9°; O7-C8-C10-C11 -9°; C6-C16-C17-Br18 111° | 0.00 |
| 2 | O1-C2-N3-C4 -175°; N5-C6-O7-C8 77°; C6-O7-C8-O9 -3°; O7-C8-C10-C11 155°; C6-C16-C17-Br18 -98° | 3.90 |
| 3 | O1-C2-N3-C4 3°; N5-C6-O7-C8 86°; C6-O7-C8-O9 6°; O7-C8-C10-C11 10°; C6-C16-C17-Br18 108° | 4.43 |
| 4 | O1-C2-N3-C4 175°; N5-C6-O7-C8 -112°; C6-O7-C8-O9 -3°; O7-C8-C10-C11 -174°; C6-C16-C17-Br18 100° | 5.20 |

### O=Cn1cncc1C(=O)NCN1CS[C@@H]2CCC[C@H]2C1

| conformer | shape | energy above the lowest (kJ/mol) |
| --- | --- | --- |
| 1 | O1-C2-N3-C4 -2°; C6-C7-C8-O9 162°; C7-C8-N10-C11 171°; C8-N10-C11-N12 -102°; N10-C11-N12-C13 -164°; C11 on N12 axial; C16 on C15 equatorial; C18 on C19 equatorial | 0.00 |
| 2 | O1-C2-N3-C4 1°; C6-C7-C8-O9 -160°; C7-C8-N10-C11 -175°; C8-N10-C11-N12 96°; N10-C11-N12-C13 -66°; C11 on N12 equatorial; C16 on C15 equatorial; C18 on C19 equatorial | 7.37 |
| 3 | O1-C2-N3-C4 -2°; C6-C7-C8-O9 167°; C7-C8-N10-C11 169°; C8-N10-C11-N12 -102°; N10-C11-N12-C13 -73° | 7.51 |
| 4 | O1-C2-N3-C4 -1°; C6-C7-C8-O9 164°; C7-C8-N10-C11 -175°; C8-N10-C11-N12 78°; N10-C11-N12-C13 -154°; C11 on N12 axial; C16 on C15 equatorial; C18 on C19 equatorial | 9.90 |
| 5 | O1-C2-N3-C4 3°; C6-C7-C8-O9 -144°; C7-C8-N10-C11 36°; C8-N10-C11-N12 101°; N10-C11-N12-C13 -65°; C11 on N12 axial; C16 on C15 equatorial; C18 on C19 equatorial | 13.76 |

### O=Cn1cnnc1O

| conformer | shape | energy above the lowest (kJ/mol) |
| --- | --- | --- |
| 1 | O1-C2-N3-C4 0°; N6-C7-O8-H11 0° | 0.00 |
| 2 | O1-C2-N3-C4 -180°; N6-C7-O8-H11 180°; hydrogen bond O8-H···O1 1.91 Å | 4.34 |
| 3 | O1-C2-N3-C4 180°; N6-C7-O8-H11 0° | 12.56 |

### O=Cn1nc2cc(CCO)cnc2n1

| conformer | shape | energy above the lowest (kJ/mol) |
| --- | --- | --- |
| 1 | O1-C2-N3-N4 0°; C6-C7-C8-C9 95°; C7-C8-C9-O10 -64°; C8-C9-O10-H21 66° | 0.00 |
| 2 | O1-C2-N3-N4 0°; C6-C7-C8-C9 99°; C7-C8-C9-O10 65°; C8-C9-O10-H21 -175° | 0.57 |
| 3 | O1-C2-N3-N4 0°; C6-C7-C8-C9 97°; C7-C8-C9-O10 178°; C8-C9-O10-H21 178° | 2.65 |
| 4 | O1-C2-N3-N4 -180°; C6-C7-C8-C9 -82°; C7-C8-C9-O10 67°; C8-C9-O10-H21 -173° | 2.99 |
| 5 | O1-C2-N3-N4 0°; C6-C7-C8-C9 91°; C7-C8-C9-O10 -63°; C8-C9-O10-H21 -74° | 4.89 |